Relaxed molecules: calculated positions (Å); atoms in the order of the SMILES, hydrogens last

Nc1ccc(-c2ccc(OC(F)(F)F)o2)cc1:

Angles: N1–C2–C3 121°, N1–C2–C17 121°, C3–C2–C17 119°, C2–C3–C4 121°, C3–C4–C5 121°, C4–C5–C6 120°, C4–C5–C16 118°, C6–C5–C16 121°, C5–C6–C7 134°, C5–C6–O15 117°, C7–C6–O15 110°, C6–C7–C8 107°, C7–C8–C9 105°, C8–C9–O10 133°, C8–C9–O15 112°, O10–C9–O15 115°, C9–O10–C11 116°, O10–C11–F12 107°, O10–C11–F13 112°, O10–C11–F14 112°, F12–C11–F13 109°, F12–C11–F14 109°, F13–C11–F14 108°, C6–O15–C9 106°, C5–C16–C17 121°, C2–C17–C16 121°

| atom | x (Å) | y (Å) | z (Å) |
| --- | --- | --- | --- |
| N1 | -2.837 | 2.628 | -2.965 |
| C2 | -2.126 | 1.842 | -2.060 |
| C3 | -2.789 | 1.169 | -1.029 |
| C4 | -2.093 | 0.335 | -0.172 |
| C5 | -0.716 | 0.145 | -0.314 |
| C6 | 0.003 | -0.735 | 0.595 |
| C7 | -0.355 | -1.435 | 1.708 |
| C8 | 0.812 | -2.133 | 2.156 |
| C9 | 1.778 | -1.790 | 1.280 |
| O10 | 3.078 | -2.173 | 1.145 |
| C11 | 3.969 | -1.515 | 1.933 |
| F12 | 5.172 | -1.932 | 1.595 |
| F13 | 3.904 | -0.199 | 1.775 |
| F14 | 3.776 | -1.774 | 3.223 |
| O15 | 1.329 | -0.951 | 0.325 |
| C16 | -0.056 | 0.816 | -1.345 |
| C17 | -0.752 | 1.652 | -2.206 |
| H18 | -2.287 | 3.329 | -3.430 |
| H19 | -3.694 | 3.012 | -2.602 |
| H20 | -3.857 | 1.295 | -0.910 |
| H21 | -2.629 | -0.181 | 0.613 |
| H22 | -1.331 | -1.456 | 2.159 |
| H23 | 0.919 | -2.790 | 3.001 |
| H24 | 1.007 | 0.682 | -1.473 |
| H25 | -0.224 | 2.159 | -3.003 |

O=C1NC(=O)[C@@H](Cl)[C@@H]1[SiH3]:

Angles: O1–C2–N3 125°, O1–C2–C8 128°, N3–C2–C8 107°, C2–N3–C4 115°, N3–C4–O5 126°, N3–C4–C6 106°, O5–C4–C6 127°, C4–C6–Cl7 108°, C4–C6–C8 105°, Cl7–C6–C8 112°, C2–C8–C6 105°, C2–C8–Si9 110°, C6–C8–Si9 113°

| atom | x (Å) | y (Å) | z (Å) |
| --- | --- | --- | --- |
| O1 | -0.825 | -2.047 | -1.197 |
| C2 | -0.267 | -1.018 | -0.918 |
| N3 | 1.001 | -0.657 | -1.352 |
| C4 | 1.422 | 0.588 | -0.933 |
| O5 | 2.503 | 1.074 | -1.120 |
| C6 | 0.240 | 1.221 | -0.196 |
| Cl7 | -0.409 | 2.521 | -1.231 |
| C8 | -0.761 | 0.082 | -0.007 |
| Si9 | -0.823 | -0.540 | 1.782 |
| H10 | 1.572 | -1.264 | -1.918 |
| H11 | 0.585 | 1.702 | 0.715 |
| H12 | -1.771 | 0.365 | -0.300 |
| H13 | 0.533 | -0.990 | 2.150 |
| H14 | -1.789 | -1.640 | 1.899 |
| H15 | -1.212 | 0.602 | 2.629 |